Binding of pairs of molecules (calculated, gas phase, best geometry found, against the relaxed molecules far apart, from a machine-learned potential, ±0.4 kJ/mol)

pair: interaction energy (kJ/mol)
- C=O with [H][H]: -4
- C=O with ClCl: -14
- NCCBS with C1CCOC1: -22
- O with CNC(C)=O: -34